## Computed conformers (gas phase, atoms numbered as in the SMILES, hydrogens last, machine-learned potential, ±0.1 kcal/mol)

### O=P(O)(O)[C@@H]1CCC[C@H]1CO

conformer: shape | ΔE (kcal/mol)
- 1: O1-P2-O3-H12 57°; O1-P2-O4-H13 20°; O1-P2-C5-C6 77°; C8-C9-C10-O11 -180°; C9-C10-O11-H24 45°; hydrogen bond O3-H···O11 1.89 Å | 0.00
- 2: O1-P2-O3-H12 -49°; O1-P2-O4-H13 -28°; O1-P2-C5-C6 -159°; C8-C9-C10-O11 -172°; C9-C10-O11-H24 -87°; hydrogen bond O3-H···O11 2.19 Å; hydrogen bond O11-H···O1 1.98 Å | 0.17
- 3: O1-P2-O3-H12 98°; O1-P2-O4-H13 -4°; O1-P2-C5-C6 61°; C8-C9-C10-O11 -180°; C9-C10-O11-H24 -176°; hydrogen bond O3-H···O11 1.77 Å | 1.23
- 4: O1-P2-O3-H12 -18°; O1-P2-O4-H13 179°; O1-P2-C5-C6 -44°; C8-C9-C10-O11 -174°; C9-C10-O11-H24 59°; hydrogen bond O4-H···O11 1.76 Å | 1.53
- 5: O1-P2-O3-H12 -13°; O1-P2-O4-H13 -150°; O1-P2-C5-C6 -52°; C8-C9-C10-O11 -173°; C9-C10-O11-H24 -173°; hydrogen bond O4-H···O11 1.75 Å | 1.54

### CC(C)c1cccc(OCF)c1

- 1: C1-C2-C4-C5 116°; C7-C8-O9-C10 162°; C8-O9-C10-F11 78° | 0.00
- 2: C1-C2-C4-C5 118°; C7-C8-O9-C10 -17°; C8-O9-C10-F11 78° | 0.14
- 3: C1-C2-C4-C5 61°; C7-C8-O9-C10 -17°; C8-O9-C10-F11 78° | 0.16
- 4: C1-C2-C4-C5 62°; C7-C8-O9-C10 -163°; C8-O9-C10-F11 -79° | 0.24

### CC(=O)C/C(CP(C)C)=N/O

- 1: C1-C2-C4-C5 90°; C2-C4-C5-C6 75°; C4-C5-C6-P7 79°; C5-C6-P7-C8 77°; C5-N10-O11-H25 -180° | 0.00
- 2: C1-C2-C4-C5 -176°; C2-C4-C5-C6 -70°; C4-C5-C6-P7 -75°; C5-C6-P7-C8 -177°; C5-N10-O11-H25 177° | 0.13
- 3: C1-C2-C4-C5 84°; C2-C4-C5-C6 71°; C4-C5-C6-P7 93°; C5-C6-P7-C8 -55°; C5-N10-O11-H25 -179° | 0.63
- 4: C1-C2-C4-C5 83°; C2-C4-C5-C6 70°; C4-C5-C6-P7 97°; C5-C6-P7-C8 -77°; C5-N10-O11-H25 178° | 1.38

### CC(=O)C/C(CP(C)C)=N\O

- 1: C1-C2-C4-C5 90°; C2-C4-C5-C6 81°; C4-C5-C6-P7 76°; C5-C6-P7-C8 78°; C5-N10-O11-H25 -177° | 0.00
- 2: C1-C2-C4-C5 162°; C2-C4-C5-C6 88°; C4-C5-C6-P7 69°; C5-C6-P7-C8 177°; C5-N10-O11-H25 179° | 0.35
- 3: C1-C2-C4-C5 -166°; C2-C4-C5-C6 -87°; C4-C5-C6-P7 -71°; C5-C6-P7-C8 -179°; C5-N10-O11-H25 -179° | 0.36
- 4: C1-C2-C4-C5 137°; C2-C4-C5-C6 98°; C4-C5-C6-P7 69°; C5-C6-P7-C8 77°; C5-N10-O11-H25 178° | 0.41
- 5: C1-C2-C4-C5 139°; C2-C4-C5-C6 125°; C4-C5-C6-P7 -83°; C5-C6-P7-C8 -43°; C5-N10-O11-H25 178° | 0.97

### CS[C@@H]1CC[C@@H](NC(C)=O)C1

- 1: C1-S2-C3-C4 -68°; C5-C6-N7-C8 56°; C6-N7-C8-C9 -180° | 0.00
- 2: C1-S2-C3-C4 -175°; C5-C6-N7-C8 65°; C6-N7-C8-C9 -177° | 0.29
- 3: C1-S2-C3-C4 -70°; C5-C6-N7-C8 64°; C6-N7-C8-C9 -178° | 0.40
- 4: C1-S2-C3-C4 -177°; C5-C6-N7-C8 -166°; C6-N7-C8-C9 175° | 0.66
- 5: C1-S2-C3-C4 68°; C5-C6-N7-C8 -162°; C6-N7-C8-C9 -178° | 0.66

### CCC/C=C\C(F)(F)F

- 1: C1-C2-C3-C4 -177°; C2-C3-C4-C5 -112°; C4-C5-C6-F7 56° | 0.00
- 2: C1-C2-C3-C4 -67°; C2-C3-C4-C5 122°; C4-C5-C6-F7 -179° | 0.06
- 3: C1-C2-C3-C4 69°; C2-C3-C4-C5 -110°; C4-C5-C6-F7 130° | 0.80

18
CCC/C=C\C(F)(F)F conformer 1, 0.00 kcal/mol
C 0.33 -0.50 -2.63
C -0.53 -0.12 -1.43
C 0.02 -0.72 -0.13
C -0.87 -0.41 1.03
C -0.59 0.38 2.07
C 0.72 1.10 2.24
F 1.02 1.88 1.19
F 1.75 0.26 2.39
F 0.68 1.88 3.32
H 1.35 -0.15 -2.50
H 0.36 -1.58 -2.76
H -0.06 -0.06 -3.55
H -0.57 0.96 -1.32
H -1.55 -0.46 -1.58
H 1.03 -0.36 0.04
H 0.08 -1.81 -0.24
H -1.85 -0.86 1.01
H -1.30 0.56 2.85

18
CCC/C=C\C(F)(F)F conformer 2, 0.06 kcal/mol
C -1.07 1.39 1.14
C 0.24 0.82 1.64
C 1.00 0.05 0.56
C 0.28 -1.20 0.16
C -0.14 -1.55 -1.05
C 0.05 -0.71 -2.27
F -0.50 -1.30 -3.34
F 1.34 -0.50 -2.56
F -0.51 0.51 -2.16
H -1.59 1.94 1.92
H -0.90 2.08 0.30
H -1.74 0.61 0.78
H 0.06 0.16 2.49
H 0.88 1.63 2.00
H 1.98 -0.24 0.95
H 1.18 0.69 -0.30
H 0.08 -1.90 0.97
H -0.65 -2.48 -1.23

18
CCC/C=C\C(F)(F)F conformer 3, 0.80 kcal/mol
C 0.69 -1.86 -0.36
C 1.22 -1.10 0.85
C 0.92 0.40 0.79
C -0.54 0.67 0.96
C -1.45 1.10 0.09
C -1.26 1.47 -1.35
F -2.18 0.84 -2.11
F -0.07 1.16 -1.85
F -1.44 2.78 -1.54
H -0.39 -1.74 -0.45
H 1.14 -1.48 -1.28
H 0.91 -2.92 -0.28
H 0.79 -1.51 1.77
H 2.30 -1.23 0.92
H 1.31 0.82 -0.14
H 1.45 0.90 1.61
H -0.92 0.46 1.95
H -2.48 1.23 0.40